# Electron affinities of radicals (calculated, gas phase, 298.15 K, ±2 kJ/mol)

radical	anion	electron affinity (kJ/mol)
O=C(O)[C]1C=CNC=C1	O=C(O)[C-]1C=CNC=C1	84
CCn1ccc([NH])n1	CCn1ccc([NH-])n1	119
C#C[C](N)C(=O)NCOC(C)=O	C#C[C-](N)C(=O)NCOC(C)=O	146
CC[CH]C(=O)NCOC	CC[CH-]C(=O)NCOC	157
C#CC([NH])C(=O)NCOC(C)=O	C#CC([NH-])C(=O)NCOC(C)=O	190
O=C(O)C1C=C[N]C=C1	O=C(O)C1C=C[N-]C=C1	199
[CH2]C(=O)c1ccc(-c2ccc(OC)cc2)cc1	[CH2-]C(=O)c1ccc(-c2ccc(OC)cc2)cc1	203
C#CC(N)C(=O)NCOC([CH2])=O	C#CC(N)C(=O)NCOC([CH2-])=O	221
[CH2]C(=O)Oc1cncnc1	[CH2-]C(=O)Oc1cncnc1	245
CCCC(=O)[N]COC	CCCC(=O)[N-]COC	277
C#CC(N)C(=O)[N]COC(C)=O	C#CC(N)C(=O)[N-]COC(C)=O	326
[C]#CC(N)C(=O)NCOC(C)=O	[C-]#CC(N)C(=O)NCOC(C)=O	354